# Bond dissociation enthalpies, computed (gas phase, 298.15 K, machine-learned potential, ±0.5 kcal/mol)

## O=C(OCS)C(O)CO

| bond | radicals formed | bond dissociation enthalpy (kcal/mol) |
| --- | --- | --- |
| C-C | O=C([CH]O)OCS + [CH2]O | 72.6 |
| C-S | [CH2]OC(=O)C(O)CO + [SH] | 73.2 |
| C-O | [O]C(=O)C(O)CO + [CH2]S | 84.6 |
| S-H | O=C(OC[S])C(O)CO + [H] | 86.0 |
| C-H | O=C(OCS)[C](O)CO + [H] | 86.4 |
| C-C | O=[C]OCS + O[CH]CO | 89.0 |
| C-O | O=C([CH]CO)OCS + [OH] | 89.8 |
| C-O | [CH2]C(O)C(=O)OCS + [OH] | 95.3 |
| C-H | O=C(O[CH]S)C(O)CO + [H] | 95.6 |
| C-H | O=C(OCS)C(O)[CH]O + [H] | 96.1 |
| C-O | O=[C]C(O)CO + [O]CS | 99.7 |
| O-H | [O]CC(O)C(=O)OCS + [H] | 106.2 |
| O-H | [O]C(CO)C(=O)OCS + [H] | 109.6 |

## CN(CC=O)C(=O)C[N+](=O)[O-]

| bond | radicals formed | bond dissociation enthalpy (kcal/mol) |
| --- | --- | --- |
| C-N | [CH2]C(=O)N(C)CC=O + O=[N+][O-] | 53.0 |
| C-C | [CH2]N(C)C(=O)C[N+](=O)[O-] + [CH]=O | 75.2 |
| C-C | CN([C]=O)CC=O + [CH2][N+](=O)[O-] | 82.0 |
| C-N | C[N]C(=O)C[N+](=O)[O-] + [CH2]C=O | 82.3 |
| C-H | CN([CH]C=O)C(=O)C[N+](=O)[O-] + [H] | 83.5 |
| C-N | [CH3] + O=CC[N]C(=O)C[N+](=O)[O-] | 89.8 |
| C-H | CN(C[C]=O)C(=O)C[N+](=O)[O-] + [H] | 90.2 |
| C-N | C[N]CC=O + O=[C]C[N+](=O)[O-] | 92.2 |
| C-H | [CH2]N(CC=O)C(=O)C[N+](=O)[O-] + [H] | 93.4 |
| C-H | CN(CC=O)C(=O)[CH][N+](=O)[O-] + [H] | 96.6 |

## CC(=O)Oc1c(CN)cccc1C(N)=O

| bond | radicals formed | bond dissociation enthalpy (kcal/mol) |
| --- | --- | --- |
| C-O | C[C]=O + NCc1cccc(C(N)=O)c1[O] | 71.4 |
| C-N | [CH2]c1cccc(C(N)=O)c1OC(C)=O + [NH2] | 74.9 |
| C-H | CC(=O)Oc1c([CH]N)cccc1C(N)=O + [H] | 81.3 |
| C-C | [CH3] + NCc1cccc(C(N)=O)c1O[C]=O | 95.9 |
| C-N | CC(=O)Oc1c([C]=O)cccc1CN + [NH2] | 98.6 |
| C-C | CC(=O)Oc1[c]cccc1C(N)=O + [CH2]N | 98.8 |
| C-H | [CH2]C(=O)Oc1c(CN)cccc1C(N)=O + [H] | 99.2 |
| C-O | CC([O])=O + NCc1[c]c(C(N)=O)ccc1 | 99.3 |
| N-H | CC(=O)Oc1c(C[NH])cccc1C(N)=O + [H] | 101.1 |
| C-C | CC(=O)Oc1[c]cccc1CN + N[C]=O | 102.0 |
| N-H | CC(=O)Oc1c(CN)cccc1C([NH])=O + [H] | 111.9 |
| C-H | CC(=O)Oc1c(C(N)=O)[c]ccc1CN + [H] | 112.5 |
| C-H | CC(=O)Oc1c(CN)[c]ccc1C(N)=O + [H] | 112.9 |
| C-H | CC(=O)Oc1c(CN)c[c]cc1C(N)=O + [H] | 113.4 |

## C#CCC(CC=O)=NC

| bond | radicals formed | bond dissociation enthalpy (kcal/mol) |
| --- | --- | --- |
| C-C | C#CCC([CH2])=NC + [CH]=O | 72.3 |
| C-N | C#CCC(=[N])CC=O + [CH3] | 72.7 |
| C-C | C#C[CH2] + CN=[C]CC=O | 74.9 |
| C-C | C#CC[C]=NC + [CH2]C=O | 80.7 |
| C-H | C#C[CH]C(CC=O)=NC + [H] | 81.2 |
| C-H | C#CCC([CH]C=O)=NC + [H] | 86.4 |
| C-H | C#CCC(CC=O)=N[CH2] + [H] | 87.5 |
| C-H | C#CCC(C[C]=O)=NC + [H] | 89.1 |
| C-C | [C]#C + [CH2]C(CC=O)=NC | 113.7 |
| C-H | [C]#CCC(CC=O)=NC + [H] | 133.3 |

## O=[N+]([O-])c1ccc(C=CC=NC(F)F)cc1

| bond | radicals formed | bond dissociation enthalpy (kcal/mol) |
| --- | --- | --- |
| C-N | O=[N+][O-] + FC(F)N=CC=Cc1cc[c]cc1 | 73.1 |
| C-H | O=[N+]([O-])c1ccc(C=CC=N[C](F)F)cc1 + [H] | 80.3 |
| C-N | [N]=CC=Cc1ccc([N+](=O)[O-])cc1 + F[CH]F | 85.7 |
| C-F | O=[N+]([O-])c1ccc(C=CC=N[CH]F)cc1 + [F] | 96.4 |
| C-H | O=[N+]([O-])c1ccc(C=C[C]=NC(F)F)cc1 + [H] | 100.8 |
| C-H | O=[N+]([O-])c1ccc([C]=CC=NC(F)F)cc1 + [H] | 104.5 |
| C-C | [CH]=Cc1ccc([N+](=O)[O-])cc1 + [CH]=NC(F)F | 107.7 |
| C-H | O=[N+]([O-])c1ccc(C=[C]C=NC(F)F)cc1 + [H] | 108.1 |
| C-H | O=[N+]([O-])c1c[c]c(C=CC=NC(F)F)cc1 + [H] | 113.1 |
| C-H | O=[N+]([O-])c1[c]cc(C=CC=NC(F)F)cc1 + [H] | 115.7 |
| C-C | O=[N+]([O-])c1cc[c]cc1 + [CH]=CC=NC(F)F | 118.5 |

## NCC1CCC(C2CCC2)CC1

| bond | radicals formed | bond dissociation enthalpy (kcal/mol) |
| --- | --- | --- |
| C-C | [CH2]N + [CH]1CCC(C2CCC2)CC1 | 80.1 |
| C-N | [NH2] + [CH2]C1CCC(C2CCC2)CC1 | 84.3 |
| C-C | NCC1CC[CH]CC1 + [CH]1CCC1 | 89.1 |
| C-H | N[CH]C1CCC(C2CCC2)CC1 + [H] | 90.9 |
| C-H | NC[C]1CCC(C2CCC2)CC1 + [H] | 96.2 |
| C-H | NCC1CC[C](C2CCC2)CC1 + [H] | 96.4 |
| C-H | NCC1[CH]CC(C2CCC2)CC1 + [H] | 97.6 |
| N-H | [NH]CC1CCC(C2CCC2)CC1 + [H] | 97.7 |
| C-H | NCC1CCC([C]2CCC2)CC1 + [H] | 97.8 |
| C-H | NCC1C[CH]C(C2CCC2)CC1 + [H] | 97.8 |
| C-H | NCC1CCC(C2C[CH]C2)CC1 + [H] | 98.7 |
| C-H | NCC1CCC(C2[CH]CC2)CC1 + [H] | 99.0 |

## C1CC2CNNC2CN1

| bond | radicals formed | bond dissociation enthalpy (kcal/mol) |
| --- | --- | --- |
| N-H | C1CC2C[N]NC2CN1 + [H] | 74.2 |
| N-H | C1CC2CN[N]C2CN1 + [H] | 77.1 |
| C-H | [CH]1CC2CNNC2CN1 + [H] | 89.8 |
| C-H | C1CC2CNN[C]2CN1 + [H] | 90.8 |
| C-H | [CH]1NCCC2CNNC12 + [H] | 91.7 |
| C-H | [CH]1NNC2CNCCC12 + [H] | 92.2 |
| C-H | C1C[C]2CNNC2CN1 + [H] | 93.9 |
| N-H | C1CC2CNNC2C[N]1 + [H] | 94.4 |
| C-H | [CH]1CNCC2NNCC12 + [H] | 97.5 |

## OCC1CNSC1

| bond | radicals formed | bond dissociation enthalpy (kcal/mol) |
| --- | --- | --- |
| N-H | OCC1C[N]SC1 + [H] | 78.4 |
| C-C | [CH2]O + [CH]1CNSC1 | 84.3 |
| C-H | OCC1[CH]SNC1 + [H] | 89.1 |
| C-O | [OH] + [CH2]C1CNSC1 | 93.7 |
| C-H | OCC1[CH]NSC1 + [H] | 93.8 |
| C-H | O[CH]C1CNSC1 + [H] | 95.2 |
| C-H | OC[C]1CNSC1 + [H] | 97.6 |
| O-H | [O]CC1CNSC1 + [H] | 105.1 |